**Calculated conformers (gas phase, atoms numbered as in the SMILES, hydrogens last, machine-learned potential, ±0.4 kJ/mol)**

**CO[C@@H]1CCNC[C@H]2CCN[C@@H](C(F)(F)F)C[C@H]2N1**

conformer	shape	energy above the lowest (kJ/mol)
1	C1-O2-C3-C4 -163°; N11-C12-C13-F14 66°	0.00
2	C1-O2-C3-C4 -164°; N11-C12-C13-F14 -178°	0.31
3	C1-O2-C3-C4 -67°; N11-C12-C13-F14 -53°	4.61
4	C1-O2-C3-C4 -170°; N11-C12-C13-F14 63°	18.12

**CO[C@@H]1CCNCCc2nnsc21**

conformer	shape	energy above the lowest (kJ/mol)
1	C1-O2-C3-C4 -159°	0.00
2	C1-O2-C3-C4 -80°	4.54
3	C1-O2-C3-C4 59°	6.69
4	C1-O2-C3-C4 -81°	6.73
5	C1-O2-C3-C4 -156°	12.47